## Reaction energies (calculated, isolated molecules, 298.15 K, from a machine-learned potential, ±0.6 kcal/mol)

reaction,ΔH (kcal/mol),ΔG (kcal/mol),log10 K
N#CCCC1CCC1 + O (water) ⇌ NC(=O)CCC1CCC1,-16.5,-5.4,4.0
N#CCCC1CCC1 + [H][H] (hydrogen) ⇌ CCC(C)CCC#N,-34.4,-27.1,19.9
CC(C)c1cncs1 + ClCl (chlorine) ⇌ CC(CCl)c1cncs1 + Cl (hydrogen chloride),-28.2,-27.7,20.3
CC(C)c1cncs1 + O[N+](=O)[O-] (nitric acid) ⇌ CC(C)c1scnc1[N+](=O)[O-] + O (water),-26.4,-24.6,18.0